Computed electron affinities of radicals (gas phase, 298.15 K, machine-learned potential, ±2 kJ/mol)

| radical | anion | electron affinity (kJ/mol) |
| --- | --- | --- |
| CC=CC(=O)CC[NH] | CC=CC(=O)CC[NH-] | 111 |
| CC=CC(=O)[CH]OC | CC=CC(=O)[CH-]OC | 154 |
| CC=CC(=O)[CH]C1CC1 | CC=CC(=O)[CH-]C1CC1 | 166 |
| CC=CC(=O)[CH]S | CC=CC(=O)[CH-]S | 180 |
| CC=CC(=O)[CH]F | CC=CC(=O)[CH-]F | 182 |
| C=CCC=CC(=O)[CH]F | C=CCC=CC(=O)[CH-]F | 190 |
| CC=CC(=O)[CH]CN | CC=CC(=O)[CH-]CN | 194 |
| C=CCC=CC(=O)[CH]S | C=CCC=CC(=O)[CH-]S | 194 |
| C=C[CH]C(=O)C=CCF | C=C[CH-]C(=O)C=CCF | 210 |
| [CH2]C(=O)CC(=O)C=CC | [CH2-]C(=O)CC(=O)C=CC | 213 |
| CC=CC(=O)C[S] | CC=CC(=O)C[S-] | 241 |
| C=CCC=CC(=O)C[S] | C=CCC=CC(=O)C[S-] | 246 |
| CC=CC(=O)[CH]C(C)=O | CC=CC(=O)[CH-]C(C)=O | 268 |
| CC=CC(=O)[CH]C(N)=O | CC=CC(=O)[CH-]C(N)=O | 268 |
| CC=CC(=O)[CH]C=O | CC=CC(=O)[CH-]C=O | 280 |
| CC=CC(=O)CC([NH])=O | CC=CC(=O)CC([NH-])=O | 306 |